Calculated bonds broken and formed (isolated molecules, 298.15 K, bond dissociation enthalpies in kJ/mol, machine-learned potential, ±2 kJ/mol)

NC(=O)C(Br)CCC1CCC1 + Br -> BrBr + NC(=O)CCCC1CCC1: ΔH 48.9 kJ/mol
  broken: Br-C in NC(=O)C(Br)CCC1CCC1 270.9, Br-H in Br 364.7
  formed: Br-Br in BrBr 192.5, C-H in NC(=O)CCCC1CCC1 394.2

O=CCCC[N+](=O)[O-] + Br -> O=[N+]([O-])CCCBr + C=O: ΔH 53.7 kJ/mol
  broken: C-C in O=CCCC[N+](=O)[O-] 354.0, Br-H in Br 364.7
  formed: C-Br in O=[N+]([O-])CCCBr 296.5, C-H in C=O 368.5